A relaxed molecule: computed positions (Å); atoms in no particular order

atom	x (Å)	y (Å)	z (Å)
H1	1.939	0.169	-2.316
H2	-2.980	-2.884	0.191
O3	-0.489	0.084	-1.875
H4	-3.497	-1.976	2.348
C5	-2.475	-2.167	2.015
N6	-1.397	-0.713	0.443
H7	2.342	1.664	-3.182
H8	3.332	0.666	0.658
N9	-2.489	-3.212	1.013
C10	2.515	1.093	-2.271
P11	2.092	2.117	-0.811
H12	-1.544	-3.394	0.701
H13	-0.144	2.820	-0.173
H14	-1.847	-0.034	2.332
O15	-0.882	0.600	0.307
H16	-1.941	-2.526	2.899
C17	0.237	2.194	-0.978
H18	3.579	0.856	-2.220
H19	1.784	-0.097	0.251
C20	-1.870	-0.852	1.615
C21	2.268	0.847	0.505
C22	-0.416	0.851	-0.960
H23	1.852	1.221	1.440
H24	0.028	2.673	-1.934

SMILES: CP(C)CC(=O)O/N=C/CN